Computed acidities (isolated molecules, 298.15 K, ±0.5 kcal/mol)

COc1ccnc(N)n1:

ion formed,atom,deprotonation enthalpy (kcal/mol)
COc1ccnc([NH-])n1,N,360.1

COc1ccnc(S(C)=O)n1:

ion formed,atom,deprotonation enthalpy (kcal/mol)
[CH2-]S(=O)c1nccc(OC)n1,C,371.7